Bonds broken and formed (calculated, gas phase, 298.15 K, bond dissociation enthalpies in kcal/mol, ±0.5 kcal/mol):

C1CNN=N1 + hydrogen fluoride (F) -> FC1CN=NN1 + hydrogen ([H][H]): ΔH 12.3 kcal/mol
  broken: C-H in C1CNN=N1 90.7, F-H in hydrogen fluoride (F) 136.3
  formed: C-F in FC1CN=NN1 110.6, H-H in hydrogen ([H][H]) 104.1

CC(C)(C)N1CCN=N1 + water (O) -> CC(C)(O)N1CCN=N1 + methane (C): ΔH 1.3 kcal/mol
  broken: C-C in CC(C)(C)N1CCN=N1 82.4, O-H in water (O) 118.6
  formed: C-O in CC(C)(O)N1CCN=N1 95.0, C-H in methane (C) 104.7